**Computed bonds broken and formed (isolated molecules, 298.15 K, bond dissociation enthalpies in kJ/mol, ±2 kJ/mol)**

COC(=O)CC(=O)C(C)=O + F → CC(=O)F + COC(=O)CC=O
Broken: C-C in COC(=O)CC(=O)C(C)=O 315, F-H in F 570
Formed: C-F in CC(=O)F 509, C-H in COC(=O)CC=O 376
ΔH = 885 - 885 = 0 kJ/mol

Cc1ccc(CC(O)C(O)c2ccco2)cc1 + Cl → Cc1ccc(CCl)cc1 + OCC(O)c1ccco1
Broken: C-C in Cc1ccc(CC(O)C(O)c2ccco2)cc1 317, Cl-H in Cl 431
Formed: C-Cl in Cc1ccc(CCl)cc1 300, C-H in OCC(O)c1ccco1 399
ΔH = 748 - 699 = 49 kJ/mol

CC(=O)OC(C)S + F → CF + CC(=O)OCS
Broken: C-C in CC(=O)OC(C)S 372, F-H in F 570
Formed: C-F in CF 461, C-H in CC(=O)OCS 405
ΔH = 942 - 866 = 76 kJ/mol